## Geometry and vibrations (calculated, isolated molecules, Å, at the energy minimum)

### CONc1cc([C@H](C)CN)c(N(C)C)c2c1C[C@H](CN)CCC2, C18H32N4O

Frequencies (harmonic, cm-1): 33, 36, 50, 65, 75, 89, 94, 103, 114, 127, 134, 162, 167, 179, 189, 201, 216, 224, 233, 243, 250, 256, 269, 285, 286, 306, 314, 334, 355, 358, 386, 405, 414, 443, 448, 455, 497, 515, 532, 554, 610, 635, 658, 701, 738, 786, 814, 817, 837, 842, 844, 854, 859, 894, 904, 911, 934, 940, 962, 983, 1016, 1022, 1038, 1044, 1045, 1079, 1080, 1104, 1105, 1107, 1117, 1122, 1126, 1132, 1148, 1159, 1177, 1186, 1196, 1212, 1217, 1224, 1233, 1247, 1264, 1265, 1279, 1299, 1310, 1315, 1325, 1328, 1348, 1355, 1366, 1372, 1379, 1386, 1389, 1397, 1409, 1411, 1428, 1428, 1445, 1463, 1467, 1476, 1482, 1485, 1488, 1490, 1493, 1495, 1500, 1506, 1509, 1514, 1518, 1519, 1523, 1530, 1538, 1626, 1640, 1656, 1662, 2955, 2969, 2978, 2989, 3001, 3008, 3020, 3022, 3030, 3032, 3033, 3044, 3046, 3053, 3053, 3057, 3069, 3087, 3096, 3103, 3108, 3112, 3114, 3136, 3152, 3171, 3180, 3452, 3496, 3500, 3584, 3588
Zero-point energy: 309.3 kcal/mol
Entropy at 298.15 K (vibrations below 60 cm^-1 counted as 60): 698.2 J/(mol K)
Rotational constants (GHz): 0.355, 0.178, 0.135

55
CONc1cc([C@H](C)CN)c(N(C)C)c2c1C[C@H](CN)CCC2
C 2.3787 -0.3165 -4.2998
O 1.1506 -0.0943 -3.6266
N 1.4222 0.7703 -2.5024
C 0.4475 0.5274 -1.4925
C -0.4930 1.5136 -1.2171
C -1.3988 1.3865 -0.1705
C -2.3710 2.4969 0.1582
C -2.7722 3.3303 -1.0538
C -1.7683 3.3764 1.2666
N -2.6388 4.4030 1.8256
C -1.3680 0.2111 0.5994
N -2.3045 0.1288 1.6803
C -1.7794 -0.0008 3.0232
C -3.4981 -0.6490 1.4256
C -0.4571 -0.8148 0.2880
C 0.4790 -0.6520 -0.7439
C 1.5256 -1.6996 -1.0107
C 2.5488 -1.8556 0.1242
C 3.8482 -2.4555 -0.4067
N 4.4539 -1.6096 -1.4343
C 2.0435 -2.7278 1.2706
C 0.7914 -2.2361 1.9867
C -0.4367 -2.0979 1.0780
H 2.7697 0.6161 -4.7155
H 3.1187 -0.7540 -3.6293
H 2.1468 -1.0009 -5.1127
H 1.2574 1.7041 -2.8686
H -0.5076 2.3993 -1.8399
H -3.2672 2.0350 0.5760
H -3.1105 2.6969 -1.8731
H -3.5871 4.0066 -0.7984
H -1.9431 3.9399 -1.4178
H -0.8728 3.8656 0.8744
H -1.4459 2.7311 2.0832
H -2.9304 5.0552 1.1104
H -3.4807 3.9803 2.1957
H -1.5193 -1.0255 3.3194
H -0.8861 0.6140 3.1219
H -2.5253 0.3661 3.7314
H -3.3397 -1.7366 1.4510
H -3.8943 -0.3923 0.4439
H -4.2524 -0.4047 2.1755
H 2.0637 -1.4400 -1.9141
H 1.0520 -2.6700 -1.1926
H 2.7773 -0.8558 0.5149
H 4.5138 -2.6405 0.4450
H 3.6297 -3.4268 -0.8593
H 4.6517 -0.6928 -1.0530
H 5.3389 -1.9986 -1.7307
H 2.8443 -2.8439 2.0060
H 1.8441 -3.7285 0.8701
H 0.9907 -1.2751 2.4678
H 0.5596 -2.9440 2.7859
H -0.4615 -2.9460 0.3879
H -1.3380 -2.1691 1.6766

### CONc1cc([C@H](C)CN)c(N(C)C)c2c1C[C@@H](CN)CCC2, C18H32N4O

Frequencies (harmonic, cm-1): 28, 37, 44, 47, 55, 75, 86, 92, 101, 117, 128, 164, 166, 177, 184, 200, 217, 226, 234, 244, 248, 252, 280, 281, 294, 306, 310, 334, 343, 366, 380, 425, 443, 453, 454, 463, 504, 532, 543, 551, 586, 642, 666, 676, 744, 790, 792, 812, 836, 843, 852, 857, 858, 906, 912, 922, 930, 942, 970, 983, 999, 1006, 1027, 1040, 1048, 1080, 1082, 1090, 1102, 1112, 1115, 1120, 1126, 1133, 1138, 1170, 1177, 1182, 1186, 1208, 1214, 1217, 1231, 1240, 1258, 1264, 1280, 1295, 1303, 1318, 1329, 1332, 1354, 1358, 1364, 1368, 1376, 1380, 1388, 1398, 1411, 1414, 1425, 1432, 1445, 1458, 1462, 1467, 1481, 1486, 1488, 1488, 1492, 1495, 1498, 1504, 1506, 1512, 1515, 1515, 1518, 1519, 1536, 1607, 1643, 1658, 1662, 2959, 2967, 2989, 2996, 3010, 3017, 3019, 3027, 3030, 3032, 3034, 3046, 3050, 3053, 3055, 3065, 3090, 3090, 3096, 3099, 3105, 3106, 3113, 3118, 3132, 3168, 3202, 3498, 3499, 3502, 3585, 3588
Zero-point energy: 309.2 kcal/mol
Entropy at 298.15 K (vibrations below 60 cm^-1 counted as 60): 704.8 J/(mol K)
Rotational constants (GHz): 0.392, 0.173, 0.132

55
CONc1cc([C@H](C)CN)c(N(C)C)c2c1C[C@@H](CN)CCC2
C -0.1495 -3.6929 1.9835
O 1.0180 -3.0939 1.4557
N 0.8424 -3.0002 0.0201
C 0.3955 -1.6696 -0.3000
C -0.8575 -1.5750 -0.8894
C -1.3998 -0.3455 -1.2465
C -2.7464 -0.2581 -1.9281
C -3.6899 -1.3925 -1.5448
C -2.5393 -0.1963 -3.4509
N -3.7287 0.0508 -4.2559
C -0.6484 0.8158 -0.9888
N -1.2324 2.0581 -1.3977
C -0.5601 2.8056 -2.4401
C -1.8004 2.8736 -0.3457
C 0.6004 0.7308 -0.3461
C 1.1414 -0.5216 -0.0163
C 2.4720 -0.6166 0.6780
C 2.4249 -0.1621 2.1451
C 3.5356 -0.8532 2.9292
N 3.4389 -0.5499 4.3569
C 2.5298 1.3531 2.2766
C 1.4276 2.1515 1.5903
C 1.3503 1.9724 0.0660
H 0.0076 -3.7534 3.0582
H -0.2953 -4.6898 1.5676
H -1.0303 -3.0803 1.7783
H 1.7917 -3.1303 -0.3108
H -1.3937 -2.4960 -1.0672
H -3.1999 0.6901 -1.6333
H -3.3567 -2.3493 -1.9500
H -3.7660 -1.4928 -0.4625
H -4.6907 -1.2027 -1.9311
H -2.0937 -1.1381 -3.7811
H -1.8186 0.5904 -3.6713
H -4.4062 -0.6892 -4.1319
H -4.1765 0.9087 -3.9593
H -1.2903 3.4319 -2.9572
H -0.1329 2.1137 -3.1634
H 0.2452 3.4630 -2.0865
H -2.3956 2.2461 0.3170
H -1.0560 3.4024 0.2660
H -2.4585 3.6219 -0.7908
H 2.8254 -1.6461 0.6471
H 3.2133 -0.0133 0.1456
H 1.4691 -0.4969 2.5639
H 3.4900 -1.9268 2.7144
H 4.5029 -0.4881 2.5730
H 2.6178 -0.9988 4.7431
H 4.2326 -0.9325 4.8524
H 2.5579 1.6069 3.3362
H 3.4955 1.6615 1.8582
H 1.5975 3.2096 1.8019
H 0.4566 1.8985 2.0253
H 0.8684 2.8436 -0.3606
H 2.3650 1.9517 -0.3424

### C[Si](C)(C)[C@H]1CC[C@H]1C(=O)Nc1ccccc1, C14H21NOSi

Frequencies (harmonic, cm-1): 20, 34, 51, 76, 84, 117, 138, 146, 155, 162, 186, 188, 208, 212, 218, 255, 259, 297, 326, 353, 376, 413, 517, 549, 562, 583, 618, 628, 658, 682, 700, 702, 704, 738, 756, 766, 769, 788, 815, 846, 858, 866, 869, 876, 907, 920, 949, 968, 984, 1004, 1006, 1015, 1019, 1049, 1068, 1085, 1110, 1168, 1173, 1199, 1209, 1216, 1242, 1260, 1266, 1275, 1286, 1287, 1293, 1296, 1336, 1354, 1400, 1456, 1460, 1464, 1468, 1473, 1474, 1480, 1496, 1512, 1534, 1565, 1644, 1653, 1747, 3023, 3024, 3025, 3027, 3042, 3054, 3079, 3101, 3101, 3103, 3106, 3107, 3116, 3127, 3142, 3163, 3186, 3196, 3211, 3254, 3626
Zero-point energy: 201.2 kcal/mol
Entropy at 298.15 K (vibrations below 60 cm^-1 counted as 60): 582.4 J/(mol K)
Rotational constants (GHz): 0.808, 0.238, 0.219

38
C[Si](C)(C)[C@H]1CC[C@H]1C(=O)Nc1ccccc1
C 0.6935 -1.0436 2.8627
Si -0.5673 -1.4890 1.5610
C 0.2887 -1.9669 -0.0308
C -1.5998 -2.9288 2.1648
C -1.8057 -0.0950 1.2626
C -2.2913 0.6031 2.5682
C -1.3428 1.7766 2.2487
C -1.3091 1.3127 0.7850
C 0.0065 1.3748 0.0516
O 1.0795 1.4384 0.6256
N -0.1262 1.2909 -1.3087
C 0.8720 1.1478 -2.2875
C 0.4443 0.9452 -3.6024
C 1.3660 0.7890 -4.6256
C 2.7294 0.8309 -4.3505
C 3.1505 1.0334 -3.0428
C 2.2375 1.1949 -2.0044
H 0.2192 -0.7881 3.8117
H 1.3544 -1.8935 3.0441
H 1.3024 -0.1992 2.5411
H -0.4288 -2.1474 -0.8335
H 0.9868 -1.1990 -0.3657
H 0.8567 -2.8877 0.1145
H -2.1452 -2.6709 3.0742
H -2.3296 -3.2350 1.4135
H -0.9716 -3.7923 2.3895
H -2.6042 -0.5105 0.6417
H -3.3379 0.8984 2.5006
H -2.1364 0.0799 3.5112
H -1.6947 2.7870 2.4425
H -0.3614 1.6392 2.6978
H -2.0913 1.8013 0.1988
H -1.0704 1.2290 -1.6485
H -0.6164 0.9091 -3.8196
H 1.0177 0.6322 -5.6365
H 3.4504 0.7091 -5.1454
H 4.2070 1.0691 -2.8167
H 2.5678 1.3550 -0.9925

### C[Si](C)(C)[C@H]1CC[C@@H]1C(=O)Nc1ccccc1, C14H21NOSi

Frequencies (harmonic, cm-1): 10, 22, 27, 49, 73, 102, 113, 141, 147, 155, 164, 168, 194, 203, 215, 242, 268, 281, 340, 348, 359, 413, 509, 519, 547, 582, 623, 632, 673, 679, 699, 702, 704, 738, 753, 766, 767, 787, 823, 846, 856, 861, 863, 884, 921, 922, 947, 975, 982, 984, 1006, 1015, 1035, 1051, 1084, 1094, 1110, 1167, 1174, 1199, 1213, 1230, 1252, 1263, 1268, 1277, 1287, 1288, 1295, 1299, 1335, 1354, 1404, 1457, 1459, 1459, 1470, 1471, 1473, 1476, 1485, 1507, 1534, 1565, 1644, 1653, 1747, 3023, 3024, 3026, 3034, 3046, 3054, 3067, 3102, 3104, 3107, 3109, 3110, 3111, 3114, 3134, 3161, 3186, 3195, 3210, 3254, 3633
Zero-point energy: 200.8 kcal/mol
Entropy at 298.15 K (vibrations below 60 cm^-1 counted as 60): 594.4 J/(mol K)
Rotational constants (GHz): 0.803, 0.204, 0.187

38
C[Si](C)(C)[C@H]1CC[C@@H]1C(=O)Nc1ccccc1
C -0.7458 -1.2397 -2.0043
Si 0.1664 0.2439 -2.6847
C 1.1413 -0.2294 -4.2060
C -1.0680 1.5802 -3.1260
C 1.3300 0.8811 -1.3657
C 2.0067 2.2767 -1.4787
C 1.8245 2.4399 0.0431
C 0.7363 1.3441 0.0020
C 0.7604 0.3116 1.1002
O 1.7865 -0.2670 1.4092
N -0.4546 0.0789 1.6874
C -0.7881 -0.8454 2.6928
C -2.1216 -0.8723 3.1101
C -2.5326 -1.7584 4.0937
C -1.6178 -2.6311 4.6742
C -0.2938 -2.6015 4.2561
C 0.1352 -1.7173 3.2706
H -1.3144 -0.9797 -1.1092
H -1.4478 -1.6402 -2.7374
H -0.0539 -2.0379 -1.7314
H 1.8463 -1.0319 -3.9848
H 0.4828 -0.5740 -5.0048
H 1.7106 0.6196 -4.5874
H -0.5775 2.4475 -3.5704
H -1.7931 1.2055 -3.8505
H -1.6266 1.9243 -2.2537
H 2.0979 0.1364 -1.1378
H 3.0206 2.3084 -1.8704
H 1.3893 2.9833 -2.0346
H 1.5365 3.4152 0.4308
H 2.6902 2.0638 0.5851
H -0.2583 1.7807 -0.1206
H -1.2189 0.6341 1.3448
H -2.8364 -0.1937 2.6603
H -3.5670 -1.7646 4.4062
H -1.9342 -3.3222 5.4418
H 0.4265 -3.2741 4.7002
H 1.1625 -1.6947 2.9503

### CSc1c(F)nnc(C#N)c1CCO, C8H8FN3OS

Frequencies (harmonic, cm-1): 43, 62, 66, 98, 105, 142, 148, 173, 231, 254, 276, 320, 331, 377, 417, 435, 451, 487, 511, 566, 618, 631, 675, 725, 738, 790, 835, 893, 946, 980, 999, 1039, 1058, 1104, 1163, 1198, 1216, 1266, 1274, 1362, 1365, 1388, 1402, 1421, 1427, 1475, 1488, 1493, 1516, 1565, 1574, 2288, 3035, 3055, 3067, 3097, 3113, 3158, 3188, 3819
Zero-point energy: 98.6 kcal/mol
Entropy at 298.15 K (vibrations below 60 cm^-1 counted as 60): 493.9 J/(mol K)
Rotational constants (GHz): 0.934, 0.500, 0.362

22
CSc1c(F)nnc(C#N)c1CCO
C 3.0928 1.7073 -0.4396
S 1.8015 1.0322 0.6293
C 0.4658 0.7346 -0.4646
C 0.0889 1.5893 -1.5115
F 0.7962 2.6914 -1.7219
N -0.9153 1.4246 -2.3318
N -1.7106 0.3722 -2.1734
C -1.4410 -0.4730 -1.1839
C -2.3591 -1.5763 -1.0515
N -3.0566 -2.4819 -0.8703
C -0.3591 -0.3714 -0.2900
C -0.1502 -1.3803 0.7950
C -0.8263 -0.9539 2.1001
O -2.2041 -0.6928 1.9351
H 4.0043 1.6216 0.1467
H 3.1908 1.1070 -1.3393
H 2.9079 2.7447 -0.6884
H 0.9186 -1.5010 0.9759
H -0.5532 -2.3431 0.4798
H -0.3894 -0.0230 2.4596
H -0.6505 -1.7216 2.8572
H -2.6512 -1.5064 1.6876

### NC[C@H](CF)CC(F)F, C5H10F3N

Frequencies (harmonic, cm-1): 66, 91, 99, 147, 171, 223, 285, 310, 339, 405, 470, 544, 569, 672, 803, 861, 901, 958, 977, 1000, 1043, 1075, 1102, 1146, 1163, 1174, 1204, 1240, 1280, 1311, 1324, 1381, 1401, 1413, 1417, 1438, 1449, 1483, 1515, 1532, 1660, 2982, 3041, 3058, 3063, 3071, 3113, 3123, 3136, 3517, 3603
Zero-point energy: 99.1 kcal/mol
Entropy at 298.15 K (vibrations below 60 cm^-1 counted as 60): 407.5 J/(mol K)
Rotational constants (GHz): 2.416, 0.909, 0.850

19
NC[C@H](CF)CC(F)F
N 1.0831 1.4350 -0.6957
C 1.3154 0.0426 -0.3218
C 0.0035 -0.7304 -0.1579
C -0.5599 -1.1743 -1.4895
F -0.8733 -0.0696 -2.2841
C -1.0541 0.0315 0.6383
C -0.5435 0.5399 1.9553
F -0.0384 -0.4924 2.6971
F -1.5699 1.0702 2.6735
H 0.6362 1.4848 -1.6011
H 1.9621 1.9281 -0.7659
H 1.8450 0.0395 0.6317
H 1.9455 -0.5069 -1.0319
H 0.2422 -1.6532 0.3788
H 0.1669 -1.7676 -2.0439
H -1.4783 -1.7471 -1.3631
H -1.9058 -0.6188 0.8442
H -1.4074 0.8909 0.0720
H 0.2306 1.2979 1.8639